**Tautomeric equilibria (calculated, isolated molecules, 298.15 K, from a machine-learned potential, ±0.018 eV)**

| tautomer A | tautomer B | ΔH (A to B) (eV) | ΔG (A to B) (eV) | B at equilibrium (%) |
| --- | --- | --- | --- | --- |
| CCCC(C)C=C(O)O | CCCC(C)CC(=O)O | -1.113 | -1.101 | >99 |
| OC=C(O)CCF | O=C(CO)CCF | -0.339 | -0.377 | >99 |
| OCC(O)=CCF | O=C(CO)CCF | -0.506 | -0.518 | >99 |
| O=CC(O)CCF | O=C(CO)CCF | -0.105 | -0.146 | >99 |
| COC(O)=NCC(=N)O | COC(=O)NCC(N)=O | -1.292 | -1.299 | >99 |
| COC(=O)NCC(=N)O | COC(=O)NCC(N)=O | -0.548 | -0.536 | >99 |
| COC(=O)NC=C(N)O | COC(=O)NCC(N)=O | -0.895 | -0.923 | >99 |
| COC(O)=NCC(N)=O | COC(=O)NCC(N)=O | -0.758 | -0.795 | >99 |